## Computed electron affinities of radicals (isolated molecules, 298.15 K, ±0.02 eV)

{"radical": "CN(C)c1ccc(C[NH])nc1", "anion": "CN(C)c1ccc(C[NH-])nc1", "electron_affinity_ev": 0.933}
{"radical": "C=C[CH]C(=O)CCN", "anion": "C=C[CH-]C(=O)CCN", "electron_affinity_ev": 1.959}
{"radical": "C=CCC(=O)[CH]CN", "anion": "C=CCC(=O)[CH-]CN", "electron_affinity_ev": 1.957}
{"radical": "C=CCC(=O)CC[NH]", "anion": "C=CCC(=O)CC[NH-]", "electron_affinity_ev": 1.277}
{"radical": "[C]#CC1CCCC1Cl", "anion": "[C-]#CC1CCCC1Cl", "electron_affinity_ev": 3.244}